**Bonds broken and formed (calculated, gas phase, 298.15 K, bond dissociation enthalpies in kcal/mol, from a machine-learned potential, ±0.5 kcal/mol)**

CC(C)COC[N+](=O)[O-] + Br → CC(C)Br + COC[N+](=O)[O-]; broken C-C in CC(C)COC[N+](=O)[O-] 88.7, Br-H in Br 87.2; formed C-Br in CC(C)Br 71.2, C-H in COC[N+](=O)[O-] 96.8; ΔH 175.9 - 168.0 = 7.9 kcal/mol